**Calculated enthalpies of isomers (gas phase, 298.15 K)**

C11H14O (±0.9 kJ/mol):

isomer	relative enthalpy (kJ/mol)
C=C/C=C(\C(=C)C)C(=O)CC=C	0.0
C=C/C=C(/C(=C)C)C(=O)CC=C	0.0

C13H14ClNO (±3 kJ/mol):

isomer	relative enthalpy (kJ/mol)
O=C1N[C@@H](C2CCC2)[C@H]1c1ccc(Cl)cc1	1.7
O=C1N[C@@H](c2ccc(Cl)cc2)[C@@H]1C1CCC1	0.0

C10H16O4 (±1 kJ/mol):

isomer	relative enthalpy (kJ/mol)
C=C[C@@H](OC/C=C/COC)C(=O)OC	0.0
C=C[C@@H](OC/C=C\COC)C(=O)OC	3.2